# Geometry, calculated (gas phase, Å, at the energy minimum)

29
C12H14BrNO
C -0.5550 1.5922 0.1410
C 1.8320 1.9980 -0.5747
H -0.2623 2.2688 0.9458
H 1.9677 2.6088 0.3092
H -1.2542 -1.1345 3.1519
H 3.5435 0.8708 -3.2737
H 0.3377 0.4727 2.3307
C -1.3274 -2.3977 1.4626
H 3.8492 2.2722 -1.2569
H -1.4198 2.0056 -0.3713
H -3.2140 -1.4260 1.5717
H 1.3486 -0.1853 -3.7157
H -0.5329 0.1622 -2.1497
C 0.4293 0.6186 -1.9569
C 2.8933 1.8088 -1.4567
N -0.9804 0.3336 0.7424
C -0.5573 -1.4757 2.3812
H 0.8681 -0.5954 1.0364
C 1.4870 0.4265 -2.8354
H -1.6913 -3.2771 1.9845
C 0.5952 1.4087 -0.8173
H 0.2592 -2.0009 2.8735
C 2.7220 1.0213 -2.5877
C -2.4581 -1.6367 0.8091
Br -0.1380 -3.1270 0.0832
C -2.0611 -0.3024 0.2076
O -2.7407 0.1878 -0.6815
C -0.0006 -0.2876 1.6241
H -2.9397 -2.2102 0.0224
SMILES: O=C1C[C@@H](Br)CCN1Cc1ccccc1

19
C6H9NO3
C 1.4864 1.3117 -0.8264
H 3.1483 2.1254 -0.5721
H -0.1379 -0.5421 -2.2456
C -0.4852 -0.1471 -1.2938
C 0.1122 0.4462 1.0511
C -1.5075 -1.1229 -0.7524
O 2.7043 1.3331 -0.2440
H 0.1055 -1.5576 1.8086
C -0.6202 -0.7729 1.5737
H -0.5722 1.2947 0.9861
H -1.1470 -0.5259 2.4944
O -2.2620 -1.7264 -1.4932
C 0.6655 0.1440 -0.3430
H 0.9158 0.7064 1.7384
H -1.0120 0.7828 -1.5142
O 1.1234 2.1555 -1.6018
N -1.5899 -1.2489 0.6026
H -2.2613 -1.9388 0.8979
H 1.3337 -0.7170 -0.2663
SMILES: O=C1C[C@@H](C(=O)O)CCN1

26
C9H12F3NO
F -0.5069 0.5947 3.9634
H -1.0080 -2.2125 -1.9289
H -0.5716 -1.9150 -3.6732
O 1.7028 -1.6954 -0.9671
N 0.1421 -0.0316 -0.9371
C -1.6408 -0.2230 -2.6845
H 0.5096 0.2232 -3.0246
H -1.6648 0.7040 1.1792
H 2.1428 0.5208 0.9810
H -0.9911 1.6933 -0.8640
H 0.6673 1.9161 -0.3308
F 1.3502 1.4472 3.2797
H -0.3266 -0.9852 1.9312
F 1.2711 -0.6198 3.8821
H -0.5504 1.9598 1.6879
C -0.8407 -1.4960 -2.7171
C -0.1847 -0.2166 -2.3188
C 1.5071 -0.3671 1.0257
C 0.5939 0.3401 3.2431
H 2.0860 -1.1733 1.4662
C -0.6219 1.0136 1.1521
C -0.1878 1.2345 -0.2935
H -1.9272 0.2346 -3.6185
C 1.1520 -0.7791 -0.3890
C 0.2459 -0.0624 1.8326
H -2.3481 -0.1050 -1.8768
SMILES: O=C1C[C@@H](C(F)(F)F)CCN1C1CC1

21
C6H7F3N2O3
F -1.4274 0.8680 2.6444
C -1.2717 -0.2095 -0.0378
H 0.0865 -1.5022 1.0126
F -0.0429 -0.5892 3.4197
C 0.9019 0.4917 0.9550
H -2.1154 -0.8945 0.0269
F -1.9196 -1.2287 2.5764
H 0.5575 1.5103 1.1488
H 1.6978 0.2615 1.6569
C -0.6011 -0.4009 -1.3828
O 1.8859 1.4637 -2.9945
C -0.9184 -0.3529 2.4383
H -1.2733 -0.1243 -2.1891
O 0.7370 -0.2859 -3.5797
C -0.2726 -0.4722 1.0783
C 1.5273 0.4993 -0.4221
H -1.6554 0.8080 0.0446
N 0.5770 0.4731 -1.4737
N 1.1270 0.5516 -2.7870
O 2.7111 0.5755 -0.6021
H -0.3113 -1.4423 -1.5328
SMILES: O=C1C[C@@H](C(F)(F)F)CCN1[N+](=O)[O-]

23
C8H12BrNO
H 1.7247 0.5717 2.7113
C 1.3576 -0.0248 1.8788
H 2.2132 -0.5434 1.4355
H 1.4245 1.5044 0.3947
H -1.8813 -0.2632 0.7913
C 0.0001 -0.0030 -0.2151
H -0.0691 1.4844 1.3314
N 0.4157 -1.0032 2.4223
H -1.3872 1.5179 -0.9538
Br 1.0929 -1.9770 3.8479
C 0.6766 0.8505 0.8449
H 0.0282 2.2805 -2.8585
C 0.2137 1.2975 -2.4546
H -0.4993 -0.7749 -2.8213
O -1.0739 -2.6820 2.0365
H -1.7286 0.5112 -3.2061
C -0.6241 0.8308 -1.3006
H -1.4468 -1.6301 -0.2195
H 1.2478 0.9843 -2.4765
C -0.8372 0.2390 -2.6629
C -0.5642 -1.6400 1.6878
C -1.0431 -0.8841 0.4618
H 0.7597 -0.6466 -0.6753
SMILES: O=C1C[C@@H](C2CC2)CCN1Br

27
C9H15NO2
C -0.5035 -1.2087 -0.0691
H 3.3716 -2.0221 -0.8918
C -2.7525 1.7567 0.9243
H 2.6112 0.8762 0.7687
C 0.8341 -1.4933 -0.7109
H -3.2766 0.4468 -0.7918
H -3.2422 2.1422 1.8050
H -4.1896 0.0655 0.7362
H -2.3379 2.5086 0.2683
C 1.7250 0.6561 0.1734
H 0.3361 1.8239 1.3008
H 0.5931 0.2025 1.9429
H -2.0392 -0.0356 1.9951
H -0.8177 0.8218 -0.6783
O 3.0535 -0.7117 -2.4492
H -1.2692 -1.6026 -0.7342
C -3.3186 0.5156 0.2858
H 3.8964 -0.3340 -0.6620
C -0.7362 0.2611 0.2613
C 3.1233 -0.9779 -1.0726
H 2.4610 -1.3828 -2.8053
C 0.4754 0.7790 1.0212
O 0.9878 -2.4387 -1.4758
N 1.8840 -0.6871 -0.3775
C -2.0160 0.4530 1.0279
H 1.6913 1.3820 -0.6456
H -0.5444 -1.7964 0.8531
SMILES: O=C1C[C@@H](C2CC2)CCN1CO